Bond lengths and angles, calculated (gas phase, atoms numbered as in the SMILES, hydrogens last):

O=C(/C=C(/O)CO)CCCO

| bond | length (Å) |
| --- | --- |
| O1=C2 | 1.233 |
| C2-C3 | 1.450 |
| C3=C4 | 1.351 |
| C4-O5 | 1.334 |
| C4-C6 | 1.514 |
| C6-O7 | 1.428 |
| C2-C8 | 1.509 |
| C8-C9 | 1.536 |
| C9-C10 | 1.525 |
| C10-O11 | 1.414 |

| angle | value (degrees) |
| --- | --- |
| O1-C2-C3 | 122.9 |
| O1-C2-C8 | 119.6 |
| C3-C2-C8 | 117.5 |
| C2-C3-C4 | 122.4 |
| C3-C4-O5 | 120.0 |
| C3-C4-C6 | 125.2 |
| O5-C4-C6 | 114.7 |
| C4-C6-O7 | 108.7 |
| C2-C8-C9 | 111.2 |
| C8-C9-C10 | 112.8 |
| C9-C10-O11 | 112.7 |

O=C(/C=C(/O)CO)CO

| bond | length (Å) |
| --- | --- |
| O1=C2 | 1.228 |
| C2-C3 | 1.446 |
| C3=C4 | 1.349 |
| C4-O5 | 1.334 |
| C4-C6 | 1.509 |
| C6-O7 | 1.424 |
| C2-C8 | 1.516 |
| C8-O9 | 1.397 |

| angle | value (degrees) |
| --- | --- |
| O1-C2-C3 | 124.6 |
| O1-C2-C8 | 118.5 |
| C3-C2-C8 | 117.0 |
| C2-C3-C4 | 122.4 |
| C3-C4-O5 | 119.9 |
| C3-C4-C6 | 124.7 |
| O5-C4-C6 | 115.4 |
| C4-C6-O7 | 106.9 |
| C2-C8-O9 | 111.0 |

O=C(/C=C(\O)CO)CO

| bond | length (Å) |
| --- | --- |
| O1=C2 | 1.239 |
| C2-C3 | 1.438 |
| C3=C4 | 1.356 |
| C4-O5 | 1.327 |
| C4-C6 | 1.494 |
| C6-O7 | 1.410 |
| C2-C8 | 1.510 |
| C8-O9 | 1.397 |

| angle | value (degrees) |
| --- | --- |
| O1-C2-C3 | 123.2 |
| O1-C2-C8 | 118.2 |
| C3-C2-C8 | 118.6 |
| C2-C3-C4 | 120.0 |
| C3-C4-O5 | 123.8 |
| C3-C4-C6 | 124.3 |
| O5-C4-C6 | 112.0 |
| C4-C6-O7 | 109.5 |
| C2-C8-O9 | 111.7 |

O=C(/C=C(\O)CO)C[N+](=O)[O-]

| bond | length (Å) |
| --- | --- |
| O1=C2 | 1.236 |
| C2-C3 | 1.432 |
| C3=C4 | 1.363 |
| C4-O5 | 1.320 |
| C4-C6 | 1.500 |
| C6-O7 | 1.404 |
| C2-C8 | 1.522 |
| C8-N9 | 1.484 |
| N9=O10 | 1.221 |
| N9-O11 | 1.222 |

| angle | value (degrees) |
| --- | --- |
| O1-C2-C3 | 123.7 |
| O1-C2-C8 | 115.4 |
| C3-C2-C8 | 120.9 |
| C2-C3-C4 | 119.2 |
| C3-C4-O5 | 123.6 |
| C3-C4-C6 | 123.8 |
| O5-C4-C6 | 112.5 |
| C4-C6-O7 | 114.0 |
| C2-C8-N9 | 112.2 |
| C8-N9-O10 | 117.5 |
| C8-N9-O11 | 116.9 |
| O10-N9-O11 | 125.6 |

O=C(/C=C(/O)CO)Cc1ccc(C(F)(F)F)cc1

| bond | length (Å) |
| --- | --- |
| O1=C2 | 1.225 |
| C2-C3 | 1.453 |
| C3=C4 | 1.349 |
| C4-O5 | 1.335 |
| C4-C6 | 1.514 |
| C6-O7 | 1.428 |
| C2-C8 | 1.522 |
| C8-C9 | 1.507 |
| C9:C10 | 1.391 |
| C10:C11 | 1.392 |
| C11:C12 | 1.387 |
| C12-C13 | 1.498 |
| C13-F14 | 1.336 |
| C13-F15 | 1.340 |
| C13-F16 | 1.342 |
| C12:C17 | 1.394 |
| C17:C18 | 1.385 |
| C18:C9 | 1.398 |

| angle | value (degrees) |
| --- | --- |
| O1-C2-C3 | 123.8 |
| O1-C2-C8 | 120.1 |
| C3-C2-C8 | 116.1 |
| C2-C3-C4 | 122.2 |
| C3-C4-O5 | 120.1 |
| C3-C4-C6 | 125.1 |
| O5-C4-C6 | 114.7 |
| C4-C6-O7 | 108.8 |
| C2-C8-C9 | 109.8 |
| C8-C9-C10 | 121.4 |
| C8-C9-C18 | 119.6 |
| C10-C9-C18 | 119.0 |
| C9-C10-C11 | 120.8 |
| C10-C11-C12 | 119.5 |